Reaction enthalpies from bond strengths, calculated (isolated molecules, 298.15 K, bond dissociation enthalpies in kJ/mol, machine-learned potential, ±2 kJ/mol)

Cc1coc(CO)n1 + CCl -> CO + Cc1coc(CCl)n1: ΔH 16.0 kJ/mol
  broken: O-C in Cc1coc(CO)n1 339.2, C-Cl in CCl 349.7
  formed: O-C in CO 384.1, C-Cl in Cc1coc(CCl)n1 288.8

C=CC1CNCCO1 + F -> FC1CNCCO1 + C=C: ΔH 35.0 kJ/mol
  broken: C-C in C=CC1CNCCO1 415.1, F-H in F 570.3
  formed: C-F in FC1CNCCO1 488.3, C-H in C=C 462.1

O=C(O)CC1CN1 + CCl -> CCC(=O)O + ClC1CN1: ΔH 1.5 kJ/mol
  broken: C-C in O=C(O)CC1CN1 389.9, C-Cl in CCl 349.7
  formed: C-C in CCC(=O)O 362.8, C-Cl in ClC1CN1 375.3